Calculated reaction enthalpies from bond strengths (gas phase, 298.15 K, bond dissociation enthalpies in kJ/mol, from a machine-learned potential, ±2 kJ/mol)

CC(C=O)C(=O)O + hydrogen sulfide, S → CC(S)C=O + formic acid, O=CO
Broken: C-C in CC(C=O)C(=O)O 334.7, S-H in hydrogen sulfide, S 380.5
Formed: C-S in CC(S)C=O 270.1, C-H in formic acid, O=CO 411.6
ΔH = 715.2 - 681.7 = 33.5 kJ/mol

CC(C=O)C(C)(C)C + chloromethane, CCl → neopentane, CC(C)(C)C + CC(Cl)C=O
Broken: C-C in CC(C=O)C(C)(C)C 307.2, C-Cl in chloromethane, CCl 349.7
Formed: C-C in neopentane, CC(C)(C)C 366.4, C-Cl in CC(Cl)C=O 305.8
ΔH = 656.9 - 672.2 = -15.3 kJ/mol

CC(C=O)CBr + hydrogen peroxide, OO → CC(O)CBr + formic acid, O=CO
Broken: C-C in CC(C=O)CBr 326.7, O-O in hydrogen peroxide, OO 209.5
Formed: C-O in CC(O)CBr 390.5, C-O in formic acid, O=CO 456.8
ΔH = 536.2 - 847.3 = -311.1 kJ/mol

CC(C=O)CC#N + chloromethane, CCl → ethane, CC + N#CCC(Cl)C=O
Broken: C-C in CC(C=O)CC#N 345.8, C-Cl in chloromethane, CCl 349.7
Formed: C-C in ethane, CC 376.5, C-Cl in N#CCC(Cl)C=O 306.6
ΔH = 695.5 - 683.1 = 12.4 kJ/mol

CC(C=O)CCC(=O)O + methane, C → methanol, CO + CC(C=O)CCC=O
Broken: O-C in CC(C=O)CCC(=O)O 455.1, C-H in methane, C 438.0
Formed: O-C in methanol, CO 384.1, C-H in CC(C=O)CCC=O 374.6
ΔH = 893.1 - 758.7 = 134.4 kJ/mol